Computed effects of one substituent (isolated molecules, 298.15 K, from a machine-learned potential, ±0.5 kcal/mol)

**Bond dissociation enthalpy**

substituent,molecule,product,bond dissociation enthalpy (kcal/mol)
dimethylamino,CC(=O)OC(C)(C)CN(C)C,C[C](C)OC(C)=O + [CH2]N(C)C,78.4
formyl,CC(=O)OC(C)(C)CC=O,C[C](C)OC(C)=O + [CH2]C=O,80.8
amino,CC(=O)OC(C)(C)CN,C[C](C)OC(C)=O + [CH2]N,81.7
acetyl,CC(=O)CC(C)(C)OC(C)=O,[CH2]C(C)=O + C[C](C)OC(C)=O,82.3
mercapto,CC(=O)OC(C)(C)CS,C[C](C)OC(C)=O + [CH2]S,82.6
methoxycarbonyl,COC(=O)CC(C)(C)OC(C)=O,[CH2]C(=O)OC + C[C](C)OC(C)=O,84.4
acetamido,CC(=O)NCC(C)(C)OC(C)=O,[CH2]NC(C)=O + C[C](C)OC(C)=O,84.5
methoxy,COCC(C)(C)OC(C)=O,[CH2]OC + C[C](C)OC(C)=O,85.0
isopropyl,CC(=O)OC(C)(C)CC(C)C,C[C](C)OC(C)=O + [CH2]C(C)C,86.8
chloro,CC(=O)OC(C)(C)CCl,C[C](C)OC(C)=O + [CH2]Cl,87.1
methyl,CCC(C)(C)OC(C)=O,[CH2]C + C[C](C)OC(C)=O,87.5
hydroxy,CC(=O)OC(C)(C)CO,C[C](C)OC(C)=O + [CH2]O,87.5
acetoxy,CC(=O)OCC(C)(C)OC(C)=O,[CH2]OC(C)=O + C[C](C)OC(C)=O,88.0
bromo,CC(=O)OC(C)(C)CBr,C[C](C)OC(C)=O + [CH2]Br,88.5
nitro,CC(=O)OC(C)(C)C[N+](=O)[O-],C[C](C)OC(C)=O + [CH2][N+](=O)[O-],88.7
H,CC(=O)OC(C)(C)C,C[C](C)OC(C)=O + [CH3],89.0
benzyl,CC(=O)OC(C)(C)CCc1ccccc1,C[C](C)OC(C)=O + [CH2]Cc1ccccc1,89.4
trifluoromethyl,CC(=O)OC(C)(C)CC(F)(F)F,C[C](C)OC(C)=O + [CH2]C(F)(F)F,89.4
fluoro,CC(=O)OC(C)(C)CF,C[C](C)OC(C)=O + [CH2]F,89.8
methylsulfonyl,CC(=O)OC(C)(C)CS(C)(=O)=O,C[C](C)OC(C)=O + [CH2]S(C)(=O)=O,90.4

substituent,molecule,product,bond dissociation enthalpy (kcal/mol)
aminomethyl,NCCNCCl,NCC[N]CCl + [H],98.6
isopropyl,CC(C)CNCCl,CC(C)C[N]CCl + [H],98.9
ethyl,CCCNCCl,CCC[N]CCl + [H],99.0
methylthio,CSCNCCl,CSC[N]CCl + [H],99.1
amino,NCNCCl,NC[N]CCl + [H],99.5
bromo,ClCNCBr,ClC[N]CBr + [H],99.6
methylsulfonyl,CS(=O)(=O)CNCCl,CS(=O)(=O)C[N]CCl + [H],99.9
trifluoromethyl,FC(F)(F)CNCCl,FC(F)(F)C[N]CCl + [H],100.2
benzyl,ClCNCCc1ccccc1,ClC[N]CCc1ccccc1 + [H],100.2
phenyl,ClCNCc1ccccc1,ClC[N]Cc1ccccc1 + [H],100.4
formyl,O=CCNCCl,O=CC[N]CCl + [H],100.6
cyclopropyl,ClCNCC1CC1,ClC[N]CC1CC1 + [H],100.6
chloro,ClCNCCl,ClC[N]CCl + [H],100.7
ethynyl,C#CCNCCl,C#CC[N]CCl + [H],100.8
methoxycarbonyl,COC(=O)CNCCl,COC(=O)C[N]CCl + [H],101.0
fluoro,FCNCCl,FC[N]CCl + [H],101.5
acetyl,CC(=O)CNCCl,CC(=O)C[N]CCl + [H],102.4
acetoxy,CC(=O)OCNCCl,CC(=O)OC[N]CCl + [H],102.7
acetamido,CC(=O)NCNCCl,CC(=O)NC[N]CCl + [H],103.1
nitro,O=[N+]([O-])CNCCl,O=[N+]([O-])C[N]CCl + [H],103.5

**Oxime formation with NO**

substituent,molecule,product,reaction enthalpy (kcal/mol)
chloromethyl,O=C(CCCl)C(O)CCl,ON=C(CCCl)C(O)CCl + O,-10.2
methoxycarbonyl,COC(=O)C(O)C(=O)CCCl,COC(=O)C(O)C(CCCl)=NO + O,-10.0
mercapto,O=C(CCCl)C(O)S,ON=C(CCCl)C(O)S + O,-9.8
fluoromethyl,O=C(CCCl)C(O)CF,ON=C(CCCl)C(O)CF + O,-9.5
H,O=C(CO)CCCl,OCC(CCCl)=NO + O,-9.4
2-hydroxyethyl,O=C(CCCl)C(O)CCO,OCCC(O)C(CCCl)=NO + O,-9.3